## Effects of one substituent (computed, isolated molecules, 298.15 K, from a machine-learned potential, ±2 kJ/mol)

### Bond dissociation enthalpy

{"substituent": "bromo", "molecule": "CON1CCC(Br)CC1=O", "product": "CON1CCC(Br)[CH]C1=O + [H]", "bond_dissociation_enthalpy_kj_per_mol": 388.6}
{"substituent": "mercapto", "molecule": "CON1CCC(S)CC1=O", "product": "CON1CCC(S)[CH]C1=O + [H]", "bond_dissociation_enthalpy_kj_per_mol": 391.5}
{"substituent": "isopropyl", "molecule": "CON1CCC(C(C)C)CC1=O", "product": "CON1CCC(C(C)C)[CH]C1=O + [H]", "bond_dissociation_enthalpy_kj_per_mol": 393.2}
{"substituent": "H", "molecule": "CON1CCCCC1=O", "product": "CON1CCC[CH]C1=O + [H]", "bond_dissociation_enthalpy_kj_per_mol": 393.2}
{"substituent": "aminomethyl", "molecule": "CON1CCC(CN)CC1=O", "product": "CON1CCC(CN)[CH]C1=O + [H]", "bond_dissociation_enthalpy_kj_per_mol": 393.6}
{"substituent": "methylthio", "molecule": "CON1CCC(SC)CC1=O", "product": "CON1CCC(SC)[CH]C1=O + [H]", "bond_dissociation_enthalpy_kj_per_mol": 394.2}
{"substituent": "benzyl", "molecule": "CON1CCC(Cc2ccccc2)CC1=O", "product": "CON1CCC(Cc2ccccc2)[CH]C1=O + [H]", "bond_dissociation_enthalpy_kj_per_mol": 395.5}
{"substituent": "acetyl", "molecule": "CON1CCC(C(C)=O)CC1=O", "product": "CON1CCC(C(C)=O)[CH]C1=O + [H]", "bond_dissociation_enthalpy_kj_per_mol": 395.6}
{"substituent": "dimethylamino", "molecule": "CON1CCC(N(C)C)CC1=O", "product": "CON1CCC(N(C)C)[CH]C1=O + [H]", "bond_dissociation_enthalpy_kj_per_mol": 395.6}
{"substituent": "ethyl", "molecule": "CCC1CCN(OC)C(=O)C1", "product": "CCC1[CH]C(=O)N(OC)CC1 + [H]", "bond_dissociation_enthalpy_kj_per_mol": 396.8}
{"substituent": "methoxycarbonyl", "molecule": "COC(=O)C1CCN(OC)C(=O)C1", "product": "COC(=O)C1[CH]C(=O)N(OC)CC1 + [H]", "bond_dissociation_enthalpy_kj_per_mol": 397.1}
{"substituent": "carboxy", "molecule": "CON1CCC(C(=O)O)CC1=O", "product": "CON1CCC(C(=O)O)[CH]C1=O + [H]", "bond_dissociation_enthalpy_kj_per_mol": 397.6}
{"substituent": "hydroxymethyl", "molecule": "CON1CCC(CO)CC1=O", "product": "CON1CCC(CO)[CH]C1=O + [H]", "bond_dissociation_enthalpy_kj_per_mol": 398.2}
{"substituent": "tert-butyl", "molecule": "CON1CCC(C(C)(C)C)CC1=O", "product": "CON1CCC(C(C)(C)C)[CH]C1=O + [H]", "bond_dissociation_enthalpy_kj_per_mol": 399.0}
{"substituent": "ethynyl", "molecule": "C#CC1CCN(OC)C(=O)C1", "product": "C#CC1[CH]C(=O)N(OC)CC1 + [H]", "bond_dissociation_enthalpy_kj_per_mol": 401.4}
{"substituent": "hydroxy", "molecule": "CON1CCC(O)CC1=O", "product": "CON1CCC(O)[CH]C1=O + [H]", "bond_dissociation_enthalpy_kj_per_mol": 402.0}
{"substituent": "methoxy", "molecule": "COC1CCN(OC)C(=O)C1", "product": "COC1[CH]C(=O)N(OC)CC1 + [H]", "bond_dissociation_enthalpy_kj_per_mol": 402.0}
{"substituent": "acetoxy", "molecule": "CON1CCC(OC(C)=O)CC1=O", "product": "CON1CCC(OC(C)=O)[CH]C1=O + [H]", "bond_dissociation_enthalpy_kj_per_mol": 402.4}
{"substituent": "fluoro", "molecule": "CON1CCC(F)CC1=O", "product": "CON1CCC(F)[CH]C1=O + [H]", "bond_dissociation_enthalpy_kj_per_mol": 404.4}
{"substituent": "acetamido", "molecule": "CON1CCC(NC(C)=O)CC1=O", "product": "CON1CCC(NC(C)=O)[CH]C1=O + [H]", "bond_dissociation_enthalpy_kj_per_mol": 404.7}

{"substituent": "dimethylamino", "molecule": "CC(=O)c1ccc(N(C)C)[nH]1", "product": "CC(=O)C1=CC=C(N(C)C)[N]1 + [H]", "bond_dissociation_enthalpy_kj_per_mol": 333.6}
{"substituent": "amino", "molecule": "CC(=O)c1ccc(N)[nH]1", "product": "CC(=O)C1=CC=C(N)[N]1 + [H]", "bond_dissociation_enthalpy_kj_per_mol": 342.8}
{"substituent": "hydroxy", "molecule": "CC(=O)c1ccc(O)[nH]1", "product": "CC(=O)C1=CC=C(O)[N]1 + [H]", "bond_dissociation_enthalpy_kj_per_mol": 353.1}
{"substituent": "methoxy", "molecule": "COc1ccc(C(C)=O)[nH]1", "product": "COC1=CC=C(C(C)=O)[N]1 + [H]", "bond_dissociation_enthalpy_kj_per_mol": 354.3}
{"substituent": "acetamido", "molecule": "CC(=O)Nc1ccc(C(C)=O)[nH]1", "product": "CC(=O)NC1=CC=C(C(C)=O)[N]1 + [H]", "bond_dissociation_enthalpy_kj_per_mol": 368.3}
{"substituent": "fluoro", "molecule": "CC(=O)c1ccc(F)[nH]1", "product": "CC(=O)C1=CC=C(F)[N]1 + [H]", "bond_dissociation_enthalpy_kj_per_mol": 374.7}
{"substituent": "mercapto", "molecule": "CC(=O)c1ccc(S)[nH]1", "product": "CC(=O)C1=CC=C(S)[N]1 + [H]", "bond_dissociation_enthalpy_kj_per_mol": 375.3}
{"substituent": "cyclopropyl", "molecule": "CC(=O)c1ccc(C2CC2)[nH]1", "product": "CC(=O)C1=CC=C(C2CC2)[N]1 + [H]", "bond_dissociation_enthalpy_kj_per_mol": 382.8}
{"substituent": "vinyl", "molecule": "C=Cc1ccc(C(C)=O)[nH]1", "product": "C=CC1=CC=C(C(C)=O)[N]1 + [H]", "bond_dissociation_enthalpy_kj_per_mol": 386.2}
{"substituent": "bromo", "molecule": "CC(=O)c1ccc(Br)[nH]1", "product": "CC(=O)C1=CC=C(Br)[N]1 + [H]", "bond_dissociation_enthalpy_kj_per_mol": 391.1}
{"substituent": "hydroxymethyl", "molecule": "CC(=O)c1ccc(CO)[nH]1", "product": "CC(=O)C1=CC=C(CO)[N]1 + [H]", "bond_dissociation_enthalpy_kj_per_mol": 395.3}
{"substituent": "isopropyl", "molecule": "CC(=O)c1ccc(C(C)C)[nH]1", "product": "CC(=O)C1=CC=C(C(C)C)[N]1 + [H]", "bond_dissociation_enthalpy_kj_per_mol": 398.9}
{"substituent": "ethyl", "molecule": "CCc1ccc(C(C)=O)[nH]1", "product": "CCC1=CC=C(C(C)=O)[N]1 + [H]", "bond_dissociation_enthalpy_kj_per_mol": 399.0}
{"substituent": "ethynyl", "molecule": "C#Cc1ccc(C(C)=O)[nH]1", "product": "C#CC1=CC=C(C(C)=O)[N]1 + [H]", "bond_dissociation_enthalpy_kj_per_mol": 400.4}
{"substituent": "aminomethyl", "molecule": "CC(=O)c1ccc(CN)[nH]1", "product": "CC(=O)C1=CC=C(CN)[N]1 + [H]", "bond_dissociation_enthalpy_kj_per_mol": 404.7}
{"substituent": "H", "molecule": "CC(=O)c1ccc[nH]1", "product": "CC(=O)C1=CC=C[N]1 + [H]", "bond_dissociation_enthalpy_kj_per_mol": 412.1}
{"substituent": "trifluoromethyl", "molecule": "CC(=O)c1ccc(C(F)(F)F)[nH]1", "product": "CC(=O)C1=CC=C(C(F)(F)F)[N]1 + [H]", "bond_dissociation_enthalpy_kj_per_mol": 416.3}
{"substituent": "methylsulfonyl", "molecule": "CC(=O)c1ccc(S(C)(=O)=O)[nH]1", "product": "CC(=O)C1=CC=C(S(C)(=O)=O)[N]1 + [H]", "bond_dissociation_enthalpy_kj_per_mol": 418.0}
{"substituent": "acetyl", "molecule": "CC(=O)c1ccc(C(C)=O)[nH]1", "product": "CC(=O)C1=CC=C(C(C)=O)[N]1 + [H]", "bond_dissociation_enthalpy_kj_per_mol": 418.5}
{"substituent": "methoxycarbonyl", "molecule": "COC(=O)c1ccc(C(C)=O)[nH]1", "product": "COC(=O)C1=CC=C(C(C)=O)[N]1 + [H]", "bond_dissociation_enthalpy_kj_per_mol": 427.6}

### Deprotonation enthalpy

{"substituent": "methylsulfonyl", "molecule": "CS(=O)(=O)COC(=O)C(O)S", "product": "CS(=O)(=O)COC(=O)[C-](O)S", "deprotonation_enthalpy_kj_per_mol": 1441.7}
{"substituent": "carboxy", "molecule": "O=C(O)COC(=O)C(O)S", "product": "O=C(O)COC(=O)[C-](O)S", "deprotonation_enthalpy_kj_per_mol": 1449.9}
{"substituent": "bromo", "molecule": "O=C(OCBr)C(O)S", "product": "O=C(OCBr)[C-](O)S", "deprotonation_enthalpy_kj_per_mol": 1457.4}
{"substituent": "chloro", "molecule": "O=C(OCCl)C(O)S", "product": "O=C(OCCl)[C-](O)S", "deprotonation_enthalpy_kj_per_mol": 1464.4}
{"substituent": "carbamoyl", "molecule": "NC(=O)COC(=O)C(O)S", "product": "NC(=O)COC(=O)[C-](O)S", "deprotonation_enthalpy_kj_per_mol": 1465.8}
{"substituent": "acetamido", "molecule": "CC(=O)NCOC(=O)C(O)S", "product": "CC(=O)NCOC(=O)[C-](O)S", "deprotonation_enthalpy_kj_per_mol": 1467.1}
{"substituent": "formyl", "molecule": "O=CCOC(=O)C(O)S", "product": "O=CCOC(=O)[C-](O)S", "deprotonation_enthalpy_kj_per_mol": 1470.0}
{"substituent": "hydroxy", "molecule": "O=C(OCO)C(O)S", "product": "O=C(OCO)[C-](O)S", "deprotonation_enthalpy_kj_per_mol": 1474.3}
{"substituent": "trifluoromethyl", "molecule": "O=C(OCC(F)(F)F)C(O)S", "product": "O=C(OCC(F)(F)F)[C-](O)S", "deprotonation_enthalpy_kj_per_mol": 1478.9}
{"substituent": "mercapto", "molecule": "O=C(OCS)C(O)S", "product": "O=C(OCS)[C-](O)S", "deprotonation_enthalpy_kj_per_mol": 1480.0}
{"substituent": "methoxy", "molecule": "COCOC(=O)C(O)S", "product": "COCOC(=O)[C-](O)S", "deprotonation_enthalpy_kj_per_mol": 1487.7}
{"substituent": "phenyl", "molecule": "O=C(OCc1ccccc1)C(O)S", "product": "O=C(OCc1ccccc1)[C-](O)S", "deprotonation_enthalpy_kj_per_mol": 1496.2}
{"substituent": "aminomethyl", "molecule": "NCCOC(=O)C(O)S", "product": "NCCOC(=O)[C-](O)S", "deprotonation_enthalpy_kj_per_mol": 1502.5}
{"substituent": "vinyl", "molecule": "C=CCOC(=O)C(O)S", "product": "C=CCOC(=O)[C-](O)S", "deprotonation_enthalpy_kj_per_mol": 1503.1}
{"substituent": "methoxycarbonyl", "molecule": "COC(=O)COC(=O)C(O)S", "product": "COC(=O)COC(=O)[C-](O)S", "deprotonation_enthalpy_kj_per_mol": 1504.2}
{"substituent": "tert-butyl", "molecule": "CC(C)(C)COC(=O)C(O)S", "product": "CC(C)(C)COC(=O)[C-](O)S", "deprotonation_enthalpy_kj_per_mol": 1508.4}
{"substituent": "dimethylamino", "molecule": "CN(C)COC(=O)C(O)S", "product": "CN(C)COC(=O)[C-](O)S", "deprotonation_enthalpy_kj_per_mol": 1508.6}
{"substituent": "isopropyl", "molecule": "CC(C)COC(=O)C(O)S", "product": "CC(C)COC(=O)[C-](O)S", "deprotonation_enthalpy_kj_per_mol": 1511.8}
{"substituent": "H", "molecule": "COC(=O)C(O)S", "product": "COC(=O)[C-](O)S", "deprotonation_enthalpy_kj_per_mol": 1512.5}
{"substituent": "ethyl", "molecule": "CCCOC(=O)C(O)S", "product": "CCCOC(=O)[C-](O)S", "deprotonation_enthalpy_kj_per_mol": 1512.6}